**Electron affinities of radicals, calculated (gas phase, 298.15 K, machine-learned potential, ±1.8 kJ/mol)**

| radical | anion | electron affinity (kJ/mol) |
| --- | --- | --- |
| CCCSSCC[NH] | CCCSSCC[NH-] | 119 |
| CC(CCF)=N[O] | CC(CCF)=N[O-] | 159 |
| C=C[CH]C(=O)OC | C=C[CH-]C(=O)OC | 164 |
| Cc1cnccc1[NH] | Cc1cnccc1[NH-] | 216 |
| O=C(S)C(=O)[CH]F | O=C(S)C(=O)[CH-]F | 256 |
| O=C([S])C(=O)CF | O=C([S-])C(=O)CF | 340 |